Calculated conformers (isolated molecules, atoms numbered as in the SMILES, hydrogens last, ±0.1 kcal/mol)

NC(=O)/C=C/C=C\F:

conformer: shape | relative energy (kcal/mol)
1: H9-N1-C2-O3 -177°; N1-C2-C4-C5 179°; C4-C5-C6-C7 179° | 0.00
2: H9-N1-C2-O3 -159°; N1-C2-C4-C5 19°; C4-C5-C6-C7 -179° | 0.92
3: H9-N1-C2-O3 179°; N1-C2-C4-C5 180°; C4-C5-C6-C7 -2° | 1.61
4: H9-N1-C2-O3 10°; N1-C2-C4-C5 -25°; C4-C5-C6-C7 -8° | 3.87

OCCc1cc(/C=N/O)c2c(c1)ncc1nnncc12:

1: H21-O1-C2-C3 -63°; O1-C2-C3-C4 64°; C2-C3-C4-C5 80°; C5-C6-C7-N8 -43°; C7-N8-O9-H28 178° | 0.00
2: H21-O1-C2-C3 173°; O1-C2-C3-C4 -66°; C2-C3-C4-C5 80°; C5-C6-C7-N8 -40°; C7-N8-O9-H28 179° | 0.53
3: H21-O1-C2-C3 67°; O1-C2-C3-C4 177°; C2-C3-C4-C5 -87°; C5-C6-C7-N8 42°; C7-N8-O9-H28 -177° | 0.92

OCCc1cc(/C=N\O)c2c(c1)ncc1nnncc12:

1: H21-O1-C2-C3 -71°; O1-C2-C3-C4 62°; C2-C3-C4-C5 -89°; C5-C6-C7-N8 122°; C7-N8-O9-H28 -179° | 0.00
2: H21-O1-C2-C3 -177°; O1-C2-C3-C4 65°; C2-C3-C4-C5 -80°; C5-C6-C7-N8 -124°; C7-N8-O9-H28 179° | 0.12
3: H21-O1-C2-C3 178°; O1-C2-C3-C4 179°; C2-C3-C4-C5 -86°; C5-C6-C7-N8 123°; C7-N8-O9-H28 -180° | 0.76
4: H21-O1-C2-C3 -68°; O1-C2-C3-C4 63°; C2-C3-C4-C5 -90°; C5-C6-C7-N8 -55°; C7-N8-O9-H28 -177° | 0.84

CC(C)[C@H](C)CCl:

1: C1-C2-C4-C5 175°; C2-C4-C6-Cl7 60° | 0.00
2: C1-C2-C4-C5 59°; C2-C4-C6-Cl7 -167° | 0.56
3: C1-C2-C4-C5 -177°; C2-C4-C6-Cl7 -173° | 0.83
4: C1-C2-C4-C5 61°; C2-C4-C6-Cl7 74° | 2.12
5: C1-C2-C4-C5 176°; C2-C4-C6-Cl7 -88° | 2.50

CP(C)[C@H](COc1ccccc1)C(=O)O:

1: C1-P2-C4-C5 66°; P2-C4-C5-O6 168°; C4-C5-O6-C7 178°; C5-O6-C7-C8 4°; P2-C4-C13-O14 81° | 0.00
2: C1-P2-C4-C5 52°; P2-C4-C5-O6 51°; C4-C5-O6-C7 -178°; C5-O6-C7-C8 179°; P2-C4-C13-O14 83° | 1.07
3: C1-P2-C4-C5 75°; P2-C4-C5-O6 167°; C4-C5-O6-C7 -77°; C5-O6-C7-C8 -4°; P2-C4-C13-O14 -87° | 1.53
4: C1-P2-C4-C5 -65°; P2-C4-C5-O6 169°; C4-C5-O6-C7 179°; C5-O6-C7-C8 179°; P2-C4-C13-O14 84° | 1.77
5: C1-P2-C4-C5 86°; P2-C4-C5-O6 175°; C4-C5-O6-C7 -68°; C5-O6-C7-C8 -57°; P2-C4-C13-O14 -87° | 2.49

C=C[C@H]1[C@H]2CC[C@H](N)C[C@H]2[C@H](S)C[C@]1(F)N(C)/C=N\OC(F)F:

1: C1-C2-C3-C4 109°; C6-C7-N8-H34 55°; C10-C11-S12-H40 72°; C13-C14-N16-C17 -67°; C14-N16-C18-N19 177°; C2 on C3 equatorial; C5 on C4 axial; C9 on C10 equatorial; S12 on C11 equatorial; F15 on C14 axial; N16 on C14 equatorial; C3 on C4 equatorial; N8 on C7 equatorial; C11 on C10 axial | 0.00
2: C1-C2-C3-C4 105°; C6-C7-N8-H34 -179°; C10-C11-S12-H40 75°; C13-C14-N16-C17 -72°; C14-N16-C18-N19 168°; C2 on C3 equatorial; C5 on C4 axial; C9 on C10 equatorial; S12 on C11 equatorial; F15 on C14 axial; N16 on C14 equatorial; C3 on C4 equatorial; N8 on C7 equatorial; C11 on C10 axial | 0.43
3: C1-C2-C3-C4 -121°; C6-C7-N8-H34 179°; C10-C11-S12-H40 -175°; C13-C14-N16-C17 69°; C14-N16-C18-N19 -171°; C2 on C3 equatorial; C5 on C4 axial; C9 on C10 equatorial; S12 on C11 equatorial; F15 on C14 axial; N16 on C14 equatorial; C3 on C4 equatorial; N8 on C7 equatorial; C11 on C10 axial | 1.77
4: C1-C2-C3-C4 16°; C6-C7-N8-H34 62°; C10-C11-S12-H40 -172°; C13-C14-N16-C17 139°; C14-N16-C18-N19 169°; C2 on C3 equatorial; C5 on C4 axial; C9 on C10 equatorial; S12 on C11 equatorial; F15 on C14 axial; N16 on C14 equatorial; C3 on C4 equatorial; N8 on C7 equatorial; C11 on C10 axial | 3.11
5: C1-C2-C3-C4 16°; C6-C7-N8-H34 -179°; C10-C11-S12-H40 76°; C13-C14-N16-C17 125°; C14-N16-C18-N19 -44°; C2 on C3 equatorial; C5 on C4 axial; C9 on C10 equatorial; S12 on C11 equatorial; F15 on C14 axial; N16 on C14 equatorial; C3 on C4 equatorial; N8 on C7 equatorial; C11 on C10 axial | 4.52